## Deprotonation enthalpies of CC1CCC(=O)C(O)C1, calculated (gas phase, 298.15 K, ±0.02 eV)

ion formed	atom	deprotonation enthalpy (eV)
CC1C[CH-]C(=O)C(O)C1	C	15.580
CC1CCC(=O)[C-](O)C1	C	15.714
CC1CCC(=O)C([O-])C1	O	15.898